## Calculated heats of reaction (isolated molecules, 298.15 K, ±0.02 eV)

| reaction | reaction enthalpy (eV) | Gibbs energy of reaction (eV) |
| --- | --- | --- |
| Oc1cc(CF)ccn1 + ClCl -> Oc1nccc(CF)c1Cl + Cl | -1.188 | -1.153 |
| Oc1cc(CF)ccn1 + ClCl -> Oc1cc(CF)cc(Cl)n1 + Cl | -1.310 | -1.286 |
| Oc1cc(S)ccn1 + O[N+](=O)[O-] -> O=[N+]([O-])c1cnc(O)cc1S + O | -1.135 | -1.060 |
| Oc1cc(S)ccn1 + O[N+](=O)[O-] -> O=[N+]([O-])c1c(S)ccnc1O + O | -1.080 | -0.978 |
| C#CCPC + ClCl -> C#CC(Cl)PC + Cl | -1.073 | -1.052 |
| C#CCPC + C -> C#C + CCPC | 0.362 | 0.353 |
| C#CCPC(C)C + C -> C#CCPCC + CC | 0.160 | 0.115 |
| C#CCPC(C)C + [H][H] -> C=CCPC(C)C | -1.747 | -1.362 |
| C#CCPC=C + Cl -> C#CCPCCCl | -0.645 | -0.162 |
| C#CCPC=C + C=CC=C -> C#CCPC1CC=CCC1 | -1.720 | -1.073 |
| C#CCPCCO + ClCl -> C#CCPC(Cl)CO + Cl | -1.260 | -1.248 |
| C#CCPCCO + [H][H] -> C=CCPCCO | -1.729 | -1.353 |
| C#CCPCCl + O -> C#CCPCO + Cl | 0.288 | 0.315 |
| C#CCPCCl + C -> C#C + CCPCCl | 0.318 | 0.312 |
| C#CCPCSC + OO -> C#CCPCS(C)=O + O | -2.300 | -2.217 |
| C#CCPCSC + [H][H] -> C=CCPCSC | -1.761 | -1.376 |
| C#CPCC1CC1 + ClCl -> C#CPCC1CC1Cl + Cl | -1.223 | -1.205 |
| C#CPCC1CC1 + ClCl -> C#CPC(Cl)C1CC1 + Cl | -1.237 | -1.212 |
| C=C(C)CP + Cl -> CC(C)(Cl)CP | -0.714 | -0.227 |
| C=C(C)CP + ClCl -> C=C(C)C(P)Cl + Cl | -1.193 | -1.163 |
| C=C(C)CPO + Cl -> CC(CCl)CPO | -0.450 | -0.003 |
| C=C(C)CPO + O -> CC(C)(O)CPO | -0.523 | -0.024 |
| C=CCCP + ClCl -> C=CC(Cl)CP + Cl | -1.331 | -1.305 |
| C=CCCP + Cl -> CC(Cl)CCP | -0.788 | -0.320 |